Electron affinities of radicals, computed (isolated molecules, 298.15 K, from a machine-learned potential, ±0.02 eV)

{"radical": "[C]#CCOc1cccc(CO)c1", "anion": "[C-]#CCOc1cccc(CO)c1", "electron_affinity_ev": 3.550}
{"radical": "C#CCOc1cccc(C[O])c1", "anion": "C#CCOc1cccc(C[O-])c1", "electron_affinity_ev": 2.302}